## Bonds broken and formed, calculated (isolated molecules, 298.15 K, bond dissociation enthalpies in kJ/mol, ±2 kJ/mol)

C=Cc1scnc1F + C → CF + C=Cc1cncs1
Broken: F-C in C=Cc1scnc1F 533, C-H in C 438
Formed: F-C in CF 461, C-H in C=Cc1cncs1 479
ΔH = 971 - 940 = 31 kJ/mol